Conformers (computed, gas phase, atoms numbered as in the SMILES, hydrogens last, machine-learned potential, ±0.1 kcal/mol):

CCC/C=C\c1cccc(C(N)=O)c1

conformer: shape | energy above the lowest (kcal/mol)
- 1: C1-C2-C3-C4 -176°; C2-C3-C4-C5 105°; C4-C5-C6-C7 145°; C9-C10-C11-N12 19°; C10-C11-N12-H27 172° | 0.00
- 2: C1-C2-C3-C4 -179°; C2-C3-C4-C5 108°; C4-C5-C6-C7 141°; C9-C10-C11-N12 161°; C10-C11-N12-H27 -23° | 0.43
- 3: C1-C2-C3-C4 179°; C2-C3-C4-C5 109°; C4-C5-C6-C7 -41°; C9-C10-C11-N12 162°; C10-C11-N12-H27 -22° | 0.72
- 4: C1-C2-C3-C4 65°; C2-C3-C4-C5 -134°; C4-C5-C6-C7 140°; C9-C10-C11-N12 161°; C10-C11-N12-H27 -171° | 0.74
- 5: C1-C2-C3-C4 179°; C2-C3-C4-C5 -135°; C4-C5-C6-C7 140°; C9-C10-C11-N12 -164°; C10-C11-N12-H27 21° | 0.74

O=C(O)c1cccc(NCCO)c1

- 1: O1-C2-O3-H14 0°; O1-C2-C4-C5 180°; C7-C8-N9-C10 -162°; C8-N9-C10-C11 177°; N9-C10-C11-O12 -58° | 0.00
- 2: O1-C2-O3-H14 0°; O1-C2-C4-C5 180°; C7-C8-N9-C10 -20°; C8-N9-C10-C11 -176°; N9-C10-C11-O12 59° | 0.37
- 3: O1-C2-O3-H14 0°; O1-C2-C4-C5 0°; C7-C8-N9-C10 163°; C8-N9-C10-C11 -172°; N9-C10-C11-O12 57° | 0.40
- 4: O1-C2-O3-H14 0°; O1-C2-C4-C5 180°; C7-C8-N9-C10 166°; C8-N9-C10-C11 176°; N9-C10-C11-O12 -62° | 0.67
- 5: O1-C2-O3-H14 -1°; O1-C2-C4-C5 -2°; C7-C8-N9-C10 -156°; C8-N9-C10-C11 67°; N9-C10-C11-O12 63° | 0.84

N#C/C=C/[C@@H](O)[C@@H]1CO1

- 1: C3-C4-C5-O6 -1°; C4-C5-O6-H13 163°; C4-C5-C7-C8 -88°; hydrogen bond O6-H···O9 2.17 Å | 0.00
- 2: C3-C4-C5-O6 133°; C4-C5-O6-H13 161°; C4-C5-C7-C8 -85°; hydrogen bond O6-H···O9 2.17 Å | 1.17
- 3: C3-C4-C5-O6 1°; C4-C5-O6-H13 -178°; C4-C5-C7-C8 143° | 2.22
- 4: C3-C4-C5-O6 -127°; C4-C5-O6-H13 170°; C4-C5-C7-C8 -88°; hydrogen bond O6-H···O9 2.21 Å | 2.40
- 5: C3-C4-C5-O6 115°; C4-C5-O6-H13 73°; C4-C5-C7-C8 16° | 2.96

N#C/C=C/[C@@H](O)[C@H]1CO1

- 1: C3-C4-C5-O6 -3°; C4-C5-O6-H13 177°; C4-C5-C7-C8 100° | 0.00
- 2: C3-C4-C5-O6 119°; C4-C5-O6-H13 80°; C4-C5-C7-C8 -153°; hydrogen bond O6-H···O9 2.18 Å | 0.90
- 3: C3-C4-C5-O6 131°; C4-C5-O6-H13 172°; C4-C5-C7-C8 105° | 1.60
- 4: C3-C4-C5-O6 7°; C4-C5-O6-H13 71°; C4-C5-C7-C8 -31° | 1.86
- 5: C3-C4-C5-O6 119°; C4-C5-O6-H13 -47°; C4-C5-C7-C8 -130° | 2.85